Electron affinities of radicals, computed (isolated molecules, 298.15 K, from a machine-learned potential, ±2 kJ/mol)

| radical | anion | electron affinity (kJ/mol) |
| --- | --- | --- |
| CC(C)C1CCCC(C([NH])=O)O1 | CC(C)C1CCCC(C([NH-])=O)O1 | 280 |
| [CH2]C(=O)c1c(C)cc2ocnc2c1Cc1ccccc1 | [CH2-]C(=O)c1c(C)cc2ocnc2c1Cc1ccccc1 | 233 |
| O=C1OC([N+](=O)[O-])C[C]1CO | O=C1OC([N+](=O)[O-])C[C-]1CO | 256 |
| [O]CC1CC([N+](=O)[O-])OC1=O | O=C1OC([N+](=O)[O-])CC1C[O-] | 280 |